# Reaction enthalpies from bond strengths, computed (gas phase, 298.15 K, bond dissociation enthalpies in kJ/mol, machine-learned potential, ±2 kJ/mol)

CC(=O)NCC=C=O + OO → CC(=O)NO + O=C=CCO
Broken: N-C in CC(=O)NCC=C=O 353.2, O-O in OO 209.5
Formed: N-O in CC(=O)NO 294.1, C-O in O=C=CCO 349.8
ΔH = 562.7 - 643.9 = -81.2 kJ/mol